# Calculated proton affinities (isolated molecules, 298.15 K, ±2 kJ/mol)

## Oc1ccc2ccc(Cl)nc2c1

{"ion_formed": "Oc1ccc2ccc(Cl)[nH+]c2c1", "atom": "N", "proton_affinity_kj_per_mol": 933.4}
{"ion_formed": "[OH2+]c1ccc2ccc(Cl)nc2c1", "atom": "O", "proton_affinity_kj_per_mol": 731.8}

## Oc1ccc2ccc(O)nc2c1

{"ion_formed": "Oc1ccc2ccc(O)[nH+]c2c1", "atom": "N", "proton_affinity_kj_per_mol": 942.1}
{"ion_formed": "Oc1ccc2ccc([OH2+])nc2c1", "atom": "O", "proton_affinity_kj_per_mol": 752.6}
{"ion_formed": "Oc1ccc2ccc([OH2+])cc2n1", "atom": "O", "proton_affinity_kj_per_mol": 746.3}

## Oc1ccc2ccc(S)nc2c1

{"ion_formed": "Oc1ccc2ccc(S)[nH+]c2c1", "atom": "N", "proton_affinity_kj_per_mol": 949.2}
{"ion_formed": "Oc1ccc2ccc([SH2+])nc2c1", "atom": "S", "proton_affinity_kj_per_mol": 795.5}
{"ion_formed": "[OH2+]c1ccc2ccc(S)nc2c1", "atom": "O", "proton_affinity_kj_per_mol": 743.6}

## Oc1ccc2ccccc2n1

{"ion_formed": "Oc1ccc2ccccc2[nH+]1", "atom": "N", "proton_affinity_kj_per_mol": 934.7}
{"ion_formed": "[OH2+]c1ccc2ccccc2n1", "atom": "O", "proton_affinity_kj_per_mol": 747.8}

## Sc1ccc2ccc(-c3ccccc3)cc2n1

{"ion_formed": "Sc1ccc2ccc(-c3ccccc3)cc2[nH+]1", "atom": "N", "proton_affinity_kj_per_mol": 954.1}
{"ion_formed": "[SH2+]c1ccc2ccc(-c3ccccc3)cc2n1", "atom": "S", "proton_affinity_kj_per_mol": 798.6}

## Sc1ccc2ccc(-c3ccccc3)nc2c1

{"ion_formed": "Sc1ccc2ccc(-c3ccccc3)[nH+]c2c1", "atom": "N", "proton_affinity_kj_per_mol": 977.4}
{"ion_formed": "[SH2+]c1ccc2ccc(-c3ccccc3)nc2c1", "atom": "S", "proton_affinity_kj_per_mol": 799.3}

## Sc1ccc2ccc(C3CC3)cc2n1

{"ion_formed": "Sc1ccc2ccc(C3CC3)cc2[nH+]1", "atom": "N", "proton_affinity_kj_per_mol": 958.7}
{"ion_formed": "[SH2+]c1ccc2ccc(C3CC3)cc2n1", "atom": "S", "proton_affinity_kj_per_mol": 802.9}

## Sc1ccc2ccc(C3CC3)nc2c1

{"ion_formed": "Sc1ccc2ccc(C3CC3)[nH+]c2c1", "atom": "N", "proton_affinity_kj_per_mol": 970.0}
{"ion_formed": "[SH2+]c1ccc2ccc(C3CC3)nc2c1", "atom": "S", "proton_affinity_kj_per_mol": 801.5}

## Sc1ccc2ccccc2n1

{"ion_formed": "Sc1ccc2ccccc2[nH+]1", "atom": "N", "proton_affinity_kj_per_mol": 942.2}
{"ion_formed": "[SH2+]c1ccc2ccccc2n1", "atom": "S", "proton_affinity_kj_per_mol": 790.9}

## Sc1ccc2cccnc2c1

{"ion_formed": "Sc1ccc2ccc[nH+]c2c1", "atom": "N", "proton_affinity_kj_per_mol": 954.9}
{"ion_formed": "[SH2+]c1ccc2cccnc2c1", "atom": "S", "proton_affinity_kj_per_mol": 790.5}

## c1cc2ccc(C3CC3)nc2cc1C1CC1

{"ion_formed": "c1cc2ccc(C3CC3)[nH+]c2cc1C1CC1", "atom": "N", "proton_affinity_kj_per_mol": 986.8}

## c1ccc(-c2ccc3cccnc3c2)cc1

{"ion_formed": "c1ccc(-c2ccc3ccc[nH+]c3c2)cc1", "atom": "N", "proton_affinity_kj_per_mol": 965.4}